Bond lengths and angles, calculated (isolated molecules, atoms numbered as in the SMILES, hydrogens last)

**NC(=O)CNC(=O)[C@H](N)CCl**

bond: length (Å)
N1-C2: 1.351
C2=O3: 1.217
C2-C4: 1.527
C4-N5: 1.449
N5-C6: 1.339
C6=O7: 1.227
C6-C8: 1.530
C8-N9: 1.454
C8-C10: 1.521
C10-Cl11: 1.788

angle: value (degrees)
N1-C2-O3: 124.2
N1-C2-C4: 114.1
O3-C2-C4: 121.7
C2-C4-N5: 112.7
C4-N5-C6: 122.1
N5-C6-O7: 123.8
N5-C6-C8: 115.4
O7-C6-C8: 120.8
C6-C8-N9: 111.6
C6-C8-C10: 109.1
N9-C8-C10: 115.4
C8-C10-Cl11: 110.3

**NC(=O)CNC(=O)[C@H](N)Cc1ccccc1**

bond: length (Å)
N1-C2: 1.351
C2=O3: 1.217
C2-C4: 1.528
C4-N5: 1.448
N5-C6: 1.339
C6=O7: 1.231
C6-C8: 1.528
C8-N9: 1.459
C8-C10: 1.539
C10-C11: 1.504
C11:C12: 1.396
C12:C13: 1.392
C13:C14: 1.389
C14:C15: 1.392
C15:C16: 1.390
C16:C11: 1.398

angle: value (degrees)
N1-C2-O3: 124.2
N1-C2-C4: 114.2
O3-C2-C4: 121.6
C2-C4-N5: 113.5
C4-N5-C6: 122.5
N5-C6-O7: 123.4
N5-C6-C8: 115.5
O7-C6-C8: 121.1
C6-C8-N9: 111.1
C6-C8-C10: 109.8
N9-C8-C10: 115.1
C8-C10-C11: 112.4
C10-C11-C12: 120.7
C10-C11-C16: 120.7

**NC(=O)CNC(=O)[C@H](N)S**

bond: length (Å)
N1-C2: 1.352
C2=O3: 1.216
C2-C4: 1.527
C4-N5: 1.449
N5-C6: 1.340
C6=O7: 1.227
C6-C8: 1.528
C8-N9: 1.447
C8-S10: 1.829

angle: value (degrees)
N1-C2-O3: 124.2
N1-C2-C4: 114.2
O3-C2-C4: 121.6
C2-C4-N5: 113.1
C4-N5-C6: 122.1
N5-C6-O7: 123.7
N5-C6-C8: 114.8
O7-C6-C8: 121.5
C6-C8-N9: 112.2
C6-C8-S10: 109.8
N9-C8-S10: 111.9

**NC(=O)CNC(=O)[C@H](N)c1ccccc1**

bond: length (Å)
N1-C2: 1.351
C2=O3: 1.217
C2-C4: 1.527
C4-N5: 1.448
N5-C6: 1.343
C6=O7: 1.226
C6-C8: 1.528
C8-N9: 1.461
C8-C10: 1.513
C10:C11: 1.393
C11:C12: 1.390
C12:C13: 1.391
C13:C14: 1.390
C14:C15: 1.391
C15:C10: 1.394

angle: value (degrees)
N1-C2-O3: 124.2
N1-C2-C4: 114.1
O3-C2-C4: 121.7
C2-C4-N5: 112.4
C4-N5-C6: 122.0
N5-C6-O7: 123.8
N5-C6-C8: 115.3
O7-C6-C8: 120.8
C6-C8-N9: 111.0
C6-C8-C10: 107.3
N9-C8-C10: 110.9
C8-C10-C11: 119.7
C8-C10-C15: 120.9
C11-C10-C15: 119.4

**N[C@H](Br)C(=O)NCBr**

bond: length (Å)
N1-C2: 1.387
C2-Br3: 2.045
C2-C4: 1.519
C4=O5: 1.211
C4-N6: 1.361
N6-C7: 1.412
C7-Br8: 1.970

angle: value (degrees)
N1-C2-Br3: 115.2
N1-C2-C4: 110.0
Br3-C2-C4: 103.8
C2-C4-O5: 121.2
C2-C4-N6: 115.1
O5-C4-N6: 123.7
C4-N6-C7: 121.2
N6-C7-Br8: 112.7

**N[C@H](Br)C(=O)NCC(=O)O**

bond: length (Å)
N1-C2: 1.388
C2-Br3: 2.046
C2-C4: 1.519
C4=O5: 1.217
C4-N6: 1.348
N6-C7: 1.438
C7-C8: 1.503
C8=O9: 1.203
C8-O10: 1.339

angle: value (degrees)
N1-C2-Br3: 115.1
N1-C2-C4: 110.0
Br3-C2-C4: 103.5
C2-C4-O5: 121.0
C2-C4-N6: 115.4
O5-C4-N6: 123.6
C4-N6-C7: 119.9
N6-C7-C8: 108.8
C7-C8-O9: 124.8
C7-C8-O10: 111.4
O9-C8-O10: 123.9